# Conformers, computed (isolated molecules, atoms numbered as in the SMILES, hydrogens last, machine-learned potential, ±0.4 kJ/mol)

## CNc1cc([C@H](C)N2CC[C@@H](C(C)(C)C)C[C@H]2O)cnn1

conformer: shape | energy above the lowest (kJ/mol)
1: C1-N2-C3-C4 -170°; C4-C5-C6-C7 -142°; C5-C6-N8-C9 60°; C10-C11-C12-C13 -176°; C16-C17-O18-H48 59°; C6 on N8 equatorial; C12 on C11 equatorial; O18 on C17 equatorial | 0.0
2: C1-N2-C3-C4 -169°; C4-C5-C6-C7 -141°; C5-C6-N8-C9 61°; C10-C11-C12-C13 -63°; C16-C17-O18-H48 59°; C6 on N8 equatorial; C12 on C11 equatorial; O18 on C17 equatorial | 0.1
3: C1-N2-C3-C4 -169°; C4-C5-C6-C7 33°; C5-C6-N8-C9 55°; C10-C11-C12-C13 58°; C16-C17-O18-H48 57°; C6 on N8 equatorial; C12 on C11 equatorial; O18 on C17 equatorial | 2.8
4: C1-N2-C3-C4 -169°; C4-C5-C6-C7 -99°; C5-C6-N8-C9 -66°; C10-C11-C12-C13 -177°; C16-C17-O18-H48 67°; C6 on N8 equatorial; C12 on C11 equatorial; O18 on C17 equatorial | 13.9
5: C1-N2-C3-C4 -168°; C4-C5-C6-C7 -6°; C5-C6-N8-C9 -151°; C10-C11-C12-C13 -58°; C16-C17-O18-H48 -39°; C6 on N8 equatorial; C12 on C11 equatorial; O18 on C17 equatorial | 20.0

## CNc1cc([C@H](C)N2CC[C@@H](C(C)(C)C)C[C@@H]2O)cnn1

1: C1-N2-C3-C4 -20°; C4-C5-C6-C7 85°; C5-C6-N8-C9 -69°; C10-C11-C12-C13 64°; C16-C17-O18-H48 -47°; C6 on N8 equatorial; C12 on C11 equatorial; O18 on C17 axial | 0.0
2: C1-N2-C3-C4 169°; C4-C5-C6-C7 82°; C5-C6-N8-C9 -70°; C10-C11-C12-C13 64°; C16-C17-O18-H48 -50°; C6 on N8 equatorial; C12 on C11 equatorial; O18 on C17 axial | 1.1
3: C1-N2-C3-C4 -21°; C4-C5-C6-C7 -102°; C5-C6-N8-C9 -67°; C10-C11-C12-C13 -177°; C16-C17-O18-H48 -48°; C6 on N8 equatorial; C12 on C11 equatorial; O18 on C17 axial | 1.6
4: C1-N2-C3-C4 -169°; C4-C5-C6-C7 -102°; C5-C6-N8-C9 -66°; C10-C11-C12-C13 -62°; C16-C17-O18-H48 166°; C6 on N8 equatorial; C12 on C11 equatorial; O18 on C17 axial | 3.7

## CCN1CC[C@H](Br)CC1=O

1: C1-C2-N3-C4 82° | 0.0
2: C1-C2-N3-C4 -94° | 1.1
3: C1-C2-N3-C4 -80° | 1.2
4: C1-C2-N3-C4 73° | 14.6

## C=CC/C=C/N(C)Cc1ccccc1

1: C1-C2-C3-C4 9°; C2-C3-C4-C5 -110°; C4-C5-N6-C7 -4°; C5-N6-C8-C9 78°; N6-C8-C9-C10 106° | 0.0
2: C1-C2-C3-C4 119°; C2-C3-C4-C5 115°; C4-C5-N6-C7 -8°; C5-N6-C8-C9 -156°; N6-C8-C9-C10 -138° | 1.2
3: C1-C2-C3-C4 -9°; C2-C3-C4-C5 110°; C4-C5-N6-C7 -8°; C5-N6-C8-C9 -156°; N6-C8-C9-C10 44° | 1.8
4: C1-C2-C3-C4 -118°; C2-C3-C4-C5 -114°; C4-C5-N6-C7 6°; C5-N6-C8-C9 -87°; N6-C8-C9-C10 -130° | 2.4
5: C1-C2-C3-C4 9°; C2-C3-C4-C5 -109°; C4-C5-N6-C7 6°; C5-N6-C8-C9 -87°; N6-C8-C9-C10 50° | 3.0

## C=CC/C=C\N(C)Cc1ccccc1

1: C1-C2-C3-C4 5°; C2-C3-C4-C5 -108°; C4-C5-N6-C7 -171°; C5-N6-C8-C9 -140°; N6-C8-C9-C10 -161° | 0.0
2: C1-C2-C3-C4 5°; C2-C3-C4-C5 -107°; C4-C5-N6-C7 -172°; C5-N6-C8-C9 -136°; N6-C8-C9-C10 12° | 0.2
3: C1-C2-C3-C4 -128°; C2-C3-C4-C5 108°; C4-C5-N6-C7 168°; C5-N6-C8-C9 140°; N6-C8-C9-C10 169° | 0.6

## N[C@H](O)[C@H](O)COC(F)(F)F

1: H12-N1-C2-O3 -63°; N1-C2-O3-H15 -61°; N1-C2-C4-O5 173°; C2-C4-O5-H17 -30°; C2-C4-C6-O7 50°; hydrogen bond O3-H···O7 2.13 Å; hydrogen bond O5-H···O3 2.10 Å | 0.0
2: H12-N1-C2-O3 -72°; N1-C2-O3-H15 -170°; N1-C2-C4-O5 178°; C2-C4-O5-H17 -173°; C2-C4-C6-O7 176°; hydrogen bond O3-H···O5 2.19 Å | 0.6
3: H12-N1-C2-O3 46°; N1-C2-O3-H15 -167°; N1-C2-C4-O5 -51°; C2-C4-O5-H17 35°; C2-C4-C6-O7 -62°; hydrogen bond O3-H···O7 2.07 Å; hydrogen bond O5-H···N1 2.12 Å | 0.9
4: H12-N1-C2-O3 -69°; N1-C2-O3-H15 59°; N1-C2-C4-O5 61°; C2-C4-O5-H17 56°; C2-C4-C6-O7 -63° | 2.5
5: H12-N1-C2-O3 163°; N1-C2-O3-H15 -34°; N1-C2-C4-O5 -61°; C2-C4-O5-H17 -175°; C2-C4-C6-O7 176° | 4.1